## Calculated reaction thermochemistry (isolated molecules, 298.15 K, ±0.03 eV)

reaction: ΔH (eV)
O=[N+]([O-])c1ccc(Cl)o1 + 3 [H][H] = Nc1ccc(Cl)o1 + 2 O: -4.993
O=[N+]([O-])c1ccc(Cl)o1 + O[N+](=O)[O-] = O=[N+]([O-])c1cc([N+](=O)[O-])c(Cl)o1 + O: -0.913
O=[N+]([O-])c1ccc(Cl)o1 + O[N+](=O)[O-] = O=[N+]([O-])c1cc(Cl)oc1[N+](=O)[O-] + O: -0.668
O=[N+]([O-])c1ccc(Cl)o1 + ClCl = O=[N+]([O-])c1cc(Cl)c(Cl)o1 + Cl: -1.050